## Enthalpies of isomers of C5H3FO4 (calculated, isolated molecules, 298.15 K, ±1.9 kJ/mol)

isomer	relative enthalpy (kJ/mol)
O=C(O)c1cc(F)oc1O	0.0
O=C(OO)c1ccc(F)o1	293.0